## Conformers, calculated (gas phase, atoms numbered as in the SMILES, hydrogens last, from a machine-learned potential, ±0.1 kcal/mol)

### C1C[C@H]2C[C@H]3CNC[C@H]3[C@@H]2C1

| conformer | shape | ΔE (kcal/mol) |
| --- | --- | --- |
| 1 | differs in other angles | 0.00 |
| 2 | differs in other angles | 1.75 |

### CC(=O)Oc1csc([N+](=O)[O-])n1

| conformer | shape | ΔE (kcal/mol) |
| --- | --- | --- |
| 1 | C1-C2-O4-C5 -179°; C2-O4-C5-C6 0°; S7-C8-N9-O10 180° | 0.00 |
| 2 | C1-C2-O4-C5 -174°; C2-O4-C5-C6 -105°; S7-C8-N9-O10 -180° | 1.07 |
| 3 | C1-C2-O4-C5 -9°; C2-O4-C5-C6 126°; S7-C8-N9-O10 -177° | 4.62 |

### CSc1ccc(S)cn1

| conformer | shape | ΔE (kcal/mol) |
| --- | --- | --- |
| 1 | C1-S2-C3-C4 -179°; C5-C6-S7-H15 73° | 0.00 |
| 2 | C1-S2-C3-C4 179°; C5-C6-S7-H15 143° | 0.14 |

### COc1ccnc2cc3c(cc12)CCCC3

| conformer | shape | ΔE (kcal/mol) |
| --- | --- | --- |
| 1 | C1-O2-C3-C4 0° | 0.00 |
| 2 | C1-O2-C3-C4 -2° | 1.65 |